**Conformers (computed, isolated molecules, atoms numbered as in the SMILES, hydrogens last, from a machine-learned potential, ±0.1 kcal/mol)**

CS(=O)(=O)c1ccccc1[C@H](N)F:

conformer: shape | relative energy (kcal/mol)
1: C1-S2-C5-C6 -98°; C9-C10-C11-N12 101°; C10-C11-N12-H22 -59° | 0.00
2: C1-S2-C5-C6 104°; C9-C10-C11-N12 67°; C10-C11-N12-H22 -54° | 2.96
3: C1-S2-C5-C6 101°; C9-C10-C11-N12 80°; C10-C11-N12-H22 164° | 3.89
4: C1-S2-C5-C6 100°; C9-C10-C11-N12 -147°; C10-C11-N12-H22 165°; hydrogen bond N12-H···O3 1.96 Å | 4.24
5: C1-S2-C5-C6 -103°; C9-C10-C11-N12 -110°; C10-C11-N12-H22 89°; hydrogen bond N12-H···O3 2.03 Å | 4.65

CS(=O)(=O)c1ccccc1[C@H](O)c1cccnc1:

1: C1-S2-C5-C6 -93°; C9-C10-C11-O12 -112°; C10-C11-O12-H27 -63°; C10-C11-C13-C14 135°; hydrogen bond O12-H···O4 1.81 Å | 0.00
2: C1-S2-C5-C6 103°; C9-C10-C11-O12 95°; C10-C11-O12-H27 73°; C10-C11-C13-C14 109°; hydrogen bond O12-H···O3 1.96 Å | 0.36
3: C1-S2-C5-C6 -94°; C9-C10-C11-O12 -113°; C10-C11-O12-H27 -62°; C10-C11-C13-C14 -50°; hydrogen bond O12-H···O3 1.81 Å | 1.07
4: C1-S2-C5-C6 100°; C9-C10-C11-O12 -148°; C10-C11-O12-H27 -80°; C10-C11-C13-C14 32°; hydrogen bond O12-H···O4 1.90 Å | 1.59
5: C1-S2-C5-C6 95°; C9-C10-C11-O12 -138°; C10-C11-O12-H27 -82°; C10-C11-C13-C14 176°; hydrogen bond O12-H···O4 1.89 Å | 1.95

CS(=O)(=O)c1ccccc1/C=C/[C@]12CCCC[C@H]1CC2:

1: C1-S2-C5-C6 111°; C9-C10-C11-C12 -37°; C11-C12-C13-C14 -120°; C12 on C13 axial; C20 on C13 axial; C19 on C18 axial | 0.00
2: C1-S2-C5-C6 -111°; C9-C10-C11-C12 36°; C11-C12-C13-C14 -121°; C12 on C13 axial; C20 on C13 axial; C19 on C18 axial | 0.04
3: C1-S2-C5-C6 111°; C9-C10-C11-C12 -34°; C11-C12-C13-C14 -110° | 1.08
4: C1-S2-C5-C6 -111°; C9-C10-C11-C12 33°; C11-C12-C13-C14 111° | 1.41

CS(=O)(=O)c1ccccc1/C=C/[C@]12CCCC[C@@H]1CC2:

1: C1-S2-C5-C6 -108°; C9-C10-C11-C12 45°; C11-C12-C13-C14 -12°; C12 on C13 axial; C20 on C13 equatorial; C19 on C18 equatorial | 0.00
2: C1-S2-C5-C6 -112°; C9-C10-C11-C12 34°; C11-C12-C13-C14 -138°; C12 on C13 axial; C20 on C13 equatorial; C19 on C18 equatorial | 0.89
3: C1-S2-C5-C6 -112°; C9-C10-C11-C12 40°; C11-C12-C13-C14 -97°; C12 on C13 axial; C20 on C13 equatorial; C19 on C18 equatorial | 1.22
4: C1-S2-C5-C6 -109°; C9-C10-C11-C12 41°; C11-C12-C13-C14 136°; C12 on C13 axial; C20 on C13 equatorial; C19 on C18 equatorial | 1.31
5: C1-S2-C5-C6 -104°; C9-C10-C11-C12 -28°; C11-C12-C13-C14 -82°; C12 on C13 axial; C20 on C13 equatorial; C19 on C18 equatorial | 2.62